**Enthalpies of isomers, calculated (isolated molecules, 298.15 K)**

C14H27NO3S (±0.013 eV):

isomer                                                        relative enthalpy (eV)
C[C@@H]1C[C@@H]2CC[C@H](S(C)(=O)=O)[C@H](N)CC[C@H]2O[C@H]1C   0.000
C[C@@H]1C[C@H]2CC[C@@H](S(C)(=O)=O)[C@@H](N)CC[C@H]2O[C@H]1C  0.072
C[C@@H]1C[C@@H]2CC[C@H](S(C)(=O)=O)[C@@H](N)CC[C@H]2O[C@H]1C  0.129
C[C@@H]1C[C@@H]2CC[C@H](S(C)(=O)=O)[C@H](N)CC[C@H]2O[C@@H]1C  0.227

C14H19N5OS (±0.013 eV):

isomer                                      relative enthalpy (eV)
C[C@@H](C/C=N/c1ncns1)c1nonc1/C=C/C(C)(C)C  0.000
C[C@@H](C/C=N\c1ncns1)c1nonc1/C=C/C(C)(C)C  0.065
C[C@@H](C/C=N/c1ncns1)c1nonc1/C=C\C(C)(C)C  0.166
C[C@@H](C/C=N\c1ncns1)c1nonc1/C=C\C(C)(C)C  0.270

C5H6O3S2 (±0.02 eV):

isomer                relative enthalpy (eV)
CS(=O)(=O)c1csc(O)c1  0.000
CS(=O)(=O)c1cocc1S    0.354

C9H15BrS (±0.009 eV):

isomer                       relative enthalpy (eV)
C=C[C@@H](Br)S/C=C/C(C)(C)C  0.000
C=C[C@@H](Br)S/C=C\C(C)(C)C  0.109

C8H11NO (±0.009 eV):

isomer               relative enthalpy (eV)
C#CCC(=O)/N=C/C(C)C  0.000
C#CCC(=O)/N=C\C(C)C  0.016

C5H9NO3 (±0.008 eV):

isomer           relative enthalpy (eV)
COC(=O)C/C=N/CO  0.000
COC(=O)C/C=N\CO  0.064